**Conformers of C1CC[C@@H](OCC2CCCC2)CSC1, computed (isolated molecules, atoms numbered as in the SMILES, hydrogens last, from a machine-learned potential, ±0.4 kJ/mol)**

conformer: shape, relative energy (kJ/mol)
- 1: C3-C4-O5-C6 -156°; C4-O5-C6-C7 -174°; O5-C6-C7-C8 -56°, 0.00
- 2: C3-C4-O5-C6 -154°; C4-O5-C6-C7 178°; O5-C6-C7-C8 -55°, 0.11
- 3: C3-C4-O5-C6 -87°; C4-O5-C6-C7 178°; O5-C6-C7-C8 61°, 1.13
- 4: C3-C4-O5-C6 -64°; C4-O5-C6-C7 -167°; O5-C6-C7-C8 -66°, 2.12
- 5: C3-C4-O5-C6 -73°; C4-O5-C6-C7 180°; O5-C6-C7-C8 180°, 2.87